Relaxed molecules: computed positions (Å); atoms in no particular order

19
C5H9O4P
C -3.03 1.99 -0.86
O 2.47 -2.30 0.90
H -3.75 2.51 -1.44
P 1.13 -1.69 0.29
O 1.40 -1.86 -1.25
O -0.09 -2.29 0.84
H 2.25 -2.95 1.57
H -1.18 1.03 1.61
H -0.66 0.93 -1.84
H -1.44 -0.40 0.60
H 1.25 0.25 1.66
H 0.41 1.96 0.00
C -1.21 0.67 0.58
H 0.90 -1.17 -1.73
C 1.27 0.08 0.58
O 0.12 0.53 -1.46
C -2.24 1.39 -0.17
C 0.16 0.90 -0.08
H 2.23 0.41 0.20

Bonds of each atom but hydrogen, with their lengths:
C1: H3 1.06, C17 1.21
O2: P4 1.59, H7 0.96
P4: O2 1.59, O5 1.57, O6 1.47, C15 1.80
O5: P4 1.57, H14 0.98
O6: P4 1.47
C13: H8 1.09, H10 1.09, C17 1.46, C18 1.54
C15: P4 1.80, H11 1.09, C18 1.53, H19 1.08
O16: H9 0.96, C18 1.43
C17: C1 1.21, C13 1.46
C18: H12 1.09, C13 1.54, C15 1.53, O16 1.43

Double bond: P4=O6
Triple bond: C1#C17

C18 [C@H]: H12, O16, C15 anticlockwise seen from C13

SMILES: C#CC[C@H](O)CP(=O)(O)O

Atoms in the order of the SMILES: C1, C17, C13, C18, O16, C15, P4, O6, O5, O2

---

18
C5H9ClO2Si
C 1.71 -1.51 0.77
Si -2.49 -0.04 -0.79
O -0.08 0.71 1.75
C 1.01 0.65 -0.36
C -0.20 0.90 0.56
C 2.15 -0.17 0.21
H 2.56 -2.14 0.99
Cl 0.72 -2.39 -0.44
H -1.77 -0.72 -1.88
H -1.20 2.03 -0.94
H 2.61 0.40 1.02
H 2.88 -0.30 -0.59
H -2.05 1.91 0.63
O 1.04 1.14 -1.46
C -1.45 1.38 -0.10
H -3.74 0.54 -1.31
H -2.80 -0.99 0.29
H 1.09 -1.40 1.65

Bonds of each atom but hydrogen, with their lengths:
C1: C6 1.52, H7 1.08, Cl8 1.79, H18 1.08
Si2: H9 1.47, C15 1.89, H16 1.47, H17 1.47
O3: C5 1.21
C4: C5 1.54, C6 1.52, O14 1.20
C5: O3 1.21, C4 1.54, C15 1.49
C6: C1 1.52, C4 1.52, H11 1.09, H12 1.09
Cl8: C1 1.79
O14: C4 1.20
C15: Si2 1.89, C5 1.49, H10 1.09, H13 1.08

Double bonds: O3=C5, C4=O14

SMILES: O=C(C[SiH3])C(=O)CCCl

Atoms in the order of the SMILES: O3, C5, C15, Si2, C4, O14, C6, C1, Cl8